**Acidities, calculated (gas phase, 298.15 K, ±2 kJ/mol)**

CC(=O)c1cc(S)n[nH]1

ion formed: atom; deprotonation enthalpy (kJ/mol)
- CC(=O)c1cc(S)n[n-]1: N; 1406.3
- CC(=O)c1cc([S-])n[nH]1: S; 1411.2
- [CH2-]C(=O)c1cc(S)n[nH]1: C; 1471.0

CC(=O)c1cc([N+](=O)[O-])[nH]n1

- CC(=O)c1cc([N+](=O)[O-])[n-]n1: N; 1347.4
- [CH2-]C(=O)c1cc([N+](=O)[O-])[nH]n1: C; 1486.0

CC(C)(C)c1cc(-c2ccccc2)[nH]n1

- CC(C)(C)c1cc(-c2ccccc2)[n-]n1: N; 1444.2